## Geometry of O=C(Oc1ncc(SC2CC2)c2nnsc12)c1cn[nH]c1, C12H9N5O2S2, computed (gas phase, Å, at the energy minimum)

30
C12H9N5O2S2
O 1.36 1.35 1.64
C 1.28 2.26 0.86
O 0.64 2.16 -0.35
C 0.09 0.93 -0.66
N 0.55 0.35 -1.73
C -0.00 -0.82 -2.13
C -1.05 -1.45 -1.49
S -1.73 -2.93 -2.15
C -1.87 -3.94 -0.70
C -0.63 -4.38 0.01
C -1.39 -5.36 -0.83
C -1.55 -0.80 -0.34
N -2.61 -1.21 0.44
N -2.86 -0.42 1.41
S -1.81 0.92 1.48
C -0.97 0.40 0.09
C 1.82 3.59 1.05
C 2.52 4.07 2.18
N 2.89 5.33 2.03
N 2.43 5.67 0.80
C 1.79 4.67 0.18
H 0.43 -1.27 -3.01
H -2.76 -3.76 -0.11
H -0.69 -4.47 1.08
H 0.31 -4.01 -0.37
H -0.95 -5.65 -1.78
H -1.97 -6.12 -0.34
H 2.76 3.53 3.08
H 2.60 6.59 0.46
H 1.37 4.77 -0.81

Rotational constants (GHz): 0.712, 0.126, 0.119